Geometry, calculated (isolated molecules, Å, at the energy minimum)

O=C(O)[C@@H]1C[N@@]1CCl, C4H6ClNO2:

Rotational constants (GHz): 4.094, 0.884, 0.824

14
C4H6ClNO2
O 0.29 3.02 0.26
C 0.59 1.87 0.39
O 1.72 1.48 1.00
C -0.29 0.74 -0.08
C -0.83 -0.23 0.92
N 0.29 -0.59 0.06
C 0.12 -1.55 -0.99
Cl -1.47 -1.54 -1.83
H 1.76 0.51 0.90
H -0.91 0.96 -0.94
H -0.58 -0.11 1.96
H -1.79 -0.66 0.69
H 0.23 -2.55 -0.58
H 0.86 -1.37 -1.76

O=C(O)[C@@H]1CN1c1ccc([N+](=O)[O-])cc1, C9H8N2O4:

Rotational constants (GHz): 2.011, 0.246, 0.230

23
C9H8N2O4
O -1.98 3.78 -1.84
C -1.75 2.61 -1.91
O -2.53 1.75 -2.59
C -0.55 1.98 -1.27
C 0.48 1.31 -2.12
N -0.48 0.52 -1.35
C -0.03 -0.20 -0.22
C 1.02 -1.11 -0.35
C 1.41 -1.87 0.73
C 0.74 -1.72 1.94
N 1.16 -2.53 3.09
O 2.09 -3.30 2.93
O 0.54 -2.37 4.13
C -0.31 -0.83 2.09
C -0.70 -0.06 1.00
H -2.18 0.86 -2.42
H -0.20 2.46 -0.37
H 0.34 1.28 -3.19
H 1.49 1.34 -1.76
H 1.52 -1.21 -1.30
H 2.22 -2.58 0.66
H -0.80 -0.74 3.04
H -1.51 0.64 1.08

O=C(O)C[C@@H]1C[N@@]1B(O)O, C4H8BNO4:

Rotational constants (GHz): 2.522, 0.836, 0.657

18
C4H8BNO4
O 1.75 1.03 -0.81
C 0.91 0.94 -1.66
O 0.96 1.66 -2.80
C -0.31 0.05 -1.62
C -0.32 -0.77 -0.36
C -1.59 -1.09 0.35
N -0.69 -0.07 0.84
B 0.08 -0.06 2.05
O -0.51 -0.41 3.23
O 1.39 0.35 2.03
H 1.76 2.21 -2.74
H -1.19 0.69 -1.66
H -0.31 -0.56 -2.52
H 0.48 -1.50 -0.28
H -2.53 -0.74 -0.05
H -1.64 -2.03 0.90
H 0.09 -0.29 3.96
H 1.66 0.59 1.14

O=C(O)C[C@@H]1C[N@]1B(O)O, C4H8BNO4:

Rotational constants (GHz): 2.839, 0.658, 0.629

18
C4H8BNO4
O 0.96 2.09 2.19
C 1.39 1.59 1.19
O 2.31 2.19 0.41
C 0.96 0.26 0.62
C 0.21 0.46 -0.68
C -1.26 0.72 -0.62
N -0.73 -0.54 -1.10
B -0.92 -1.87 -0.60
O 0.18 -2.64 -0.36
O -2.17 -2.41 -0.42
H 2.51 3.04 0.83
H 0.33 -0.23 1.35
H 1.84 -0.35 0.44
H 0.77 0.93 -1.47
H -1.72 0.74 0.36
H -1.72 1.36 -1.37
H -0.07 -3.53 -0.11
H -2.87 -1.81 -0.66

O=C(O)C[C@@H]1C[N@]1C1CC1, C7H11NO2:

Rotational constants (GHz): 1.915, 1.055, 0.809

21
C7H11NO2
O -2.16 -1.03 1.08
C -1.06 -1.10 1.56
O -0.81 -0.82 2.86
C 0.19 -1.53 0.84
C 0.05 -1.40 -0.65
C 1.23 -1.09 -1.49
N 0.17 -0.10 -1.32
C 0.48 1.04 -0.50
C 0.25 2.38 -1.12
C -0.68 1.87 -0.06
H -1.66 -0.59 3.25
H 0.37 -2.57 1.11
H 1.03 -0.96 1.23
H -0.74 -2.01 -1.08
H 1.33 -1.51 -2.48
H 2.16 -0.90 -0.97
H 1.32 0.95 0.18
H 0.93 3.18 -0.86
H -0.11 2.37 -2.14
H -1.66 1.52 -0.37
H -0.64 2.32 0.92

O=C(O)C[N@@]1C[C@@H]1CCl, C5H8ClNO2:

Rotational constants (GHz): 3.219, 0.621, 0.544

17
C5H8ClNO2
O -1.79 0.11 1.35
C -0.96 0.95 1.57
O -1.01 1.77 2.64
C 0.29 1.19 0.76
N 0.16 0.60 -0.55
C 1.40 0.08 -1.13
C 0.37 -0.84 -0.59
C -0.56 -1.58 -1.48
Cl 0.16 -3.14 -1.99
H -1.79 1.53 3.14
H 1.13 0.79 1.34
H 0.45 2.27 0.67
H 2.31 0.20 -0.56
H 1.49 0.20 -2.20
H 0.60 -1.32 0.36
H -0.77 -1.01 -2.38
H -1.49 -1.81 -0.97